Effects of one substituent, computed (isolated molecules):

Length of the C:N bond:

substituent	molecule	length of the C:N bond (Å)
aminomethyl	NCc1cc([N+](=O)[O-])no1	1.304
hydroxymethyl	O=[N+]([O-])c1cc(CO)on1	1.304
trifluoromethyl	O=[N+]([O-])c1cc(C(F)(F)F)on1	1.305
bromo	O=[N+]([O-])c1cc(Br)on1	1.305
fluoro	O=[N+]([O-])c1cc(F)on1	1.305
hydroxy	O=[N+]([O-])c1cc(O)on1	1.305
methylsulfonyl	CS(=O)(=O)c1cc([N+](=O)[O-])no1	1.306
carboxy	O=C(O)c1cc([N+](=O)[O-])no1	1.307

Length of the C=O bond:

substituent	molecule	length of the C=O bond (Å)
2-thienyl	Nc1ccc(CC(=O)Cc2cccs2)cc1	1.211
4-pyridyl	Nc1ccc(CC(=O)Cc2ccncc2)cc1	1.211
methylsulfonyl	CS(=O)(=O)CC(=O)Cc1ccc(N)cc1	1.211
H	CC(=O)Cc1ccc(N)cc1	1.211
phenyl	Nc1ccc(CC(=O)Cc2ccccc2)cc1	1.212
4-fluorophenyl	Nc1ccc(CC(=O)Cc2ccc(F)cc2)cc1	1.212
carbamoyl	NC(=O)CC(=O)Cc1ccc(N)cc1	1.215

Length of the C=S bond:

substituent	molecule	length of the C=S bond (Å)
trifluoromethyl	FC(F)(F)C(=S)Cc1cccs1	1.608
H	S=CCc1cccs1	1.613
phenoxy	S=C(Cc1cccs1)Oc1ccccc1	1.621
allyl	C=CCC(=S)Cc1cccs1	1.621
2-furyl	S=C(Cc1cccs1)c1ccco1	1.633
dimethylamino	CN(C)C(=S)Cc1cccs1	1.659